Vibrations, computed (isolated molecules, harmonic)

**CCO[C@@](C)(O)c1ccccn1, C9H13NO2**

Harmonic vibrations (cm^-1): 39, 47, 87, 154, 190, 214, 249, 258, 288, 338, 362, 381, 409, 494, 519, 543, 607, 630, 649, 760, 764, 803, 824, 875, 910, 959, 985, 992, 1017, 1017, 1062, 1100, 1110, 1125, 1142, 1167, 1176, 1193, 1228, 1263, 1290, 1308, 1324, 1400, 1407, 1432, 1442, 1469, 1491, 1493, 1495, 1509, 1516, 1537, 1621, 1645, 3006, 3047, 3056, 3078, 3127, 3133, 3144, 3149, 3183, 3194, 3212, 3218, 3657
Zero-point energy: 132.2 kcal/mol
Entropy at 298.15 K (vibrations below 60 cm^-1 counted as 60): 443.9 J/(mol K)
Rotational constants (GHz): 1.406, 0.693, 0.607

**CCO[C@@](C)(OC(=O)O)n1nnnc1CNC, C8H15N5O4**

Harmonic vibrations (cm^-1): 31, 48, 55, 68, 78, 82, 86, 114, 145, 176, 200, 226, 243, 256, 268, 288, 331, 344, 365, 386, 410, 423, 474, 549, 557, 617, 630, 689, 721, 761, 774, 796, 820, 832, 867, 925, 933, 990, 990, 1003, 1041, 1094, 1104, 1126, 1140, 1154, 1162, 1172, 1188, 1193, 1194, 1224, 1254, 1283, 1317, 1322, 1336, 1376, 1407, 1409, 1422, 1438, 1462, 1464, 1483, 1492, 1494, 1500, 1502, 1507, 1510, 1530, 1533, 1542, 1847, 3003, 3030, 3054, 3072, 3082, 3083, 3086, 3129, 3133, 3137, 3141, 3171, 3192, 3554, 3813
Zero-point energy: 162.2 kcal/mol
Entropy at 298.15 K (vibrations below 60 cm^-1 counted as 60): 566.8 J/(mol K)
Rotational constants (GHz): 0.539, 0.440, 0.332

**CCO[C@@](C)(S)Oc1cccnc1Cl, C9H12ClNO2S**

Harmonic vibrations (cm^-1): 6, 34, 60, 100, 121, 160, 172, 216, 234, 237, 253, 263, 290, 317, 361, 394, 407, 436, 467, 506, 557, 576, 597, 698, 738, 773, 809, 820, 821, 864, 919, 930, 955, 994, 996, 1081, 1096, 1107, 1124, 1144, 1152, 1176, 1193, 1218, 1241, 1288, 1302, 1308, 1403, 1416, 1433, 1453, 1481, 1487, 1494, 1494, 1509, 1537, 1612, 1620, 2708, 3042, 3049, 3062, 3092, 3130, 3136, 3146, 3162, 3190, 3209, 3227
Zero-point energy: 125.2 kcal/mol
Entropy at 298.15 K (vibrations below 60 cm^-1 counted as 60): 506.3 J/(mol K)
Rotational constants (GHz): 0.767, 0.407, 0.307

**CCO[C@@](C)(c1cncnn1)C1CCCC1, C12H19N3O**

Harmonic vibrations (cm^-1): 21, 45, 62, 66, 90, 126, 142, 199, 219, 242, 258, 261, 276, 300, 324, 348, 366, 382, 477, 495, 547, 588, 634, 642, 673, 768, 793, 811, 829, 855, 875, 888, 923, 939, 944, 968, 979, 992, 1010, 1027, 1034, 1058, 1070, 1088, 1102, 1136, 1138, 1143, 1165, 1191, 1200, 1205, 1223, 1241, 1252, 1277, 1304, 1312, 1312, 1333, 1336, 1352, 1354, 1386, 1397, 1402, 1409, 1433, 1439, 1489, 1492, 1494, 1496, 1499, 1505, 1511, 1520, 1537, 1554, 1606, 3000, 3037, 3043, 3047, 3048, 3049, 3051, 3056, 3065, 3097, 3100, 3106, 3120, 3128, 3133, 3133, 3152, 3197, 3207
Zero-point energy: 190.3 kcal/mol
Entropy at 298.15 K (vibrations below 60 cm^-1 counted as 60): 523.9 J/(mol K)
Rotational constants (GHz): 0.688, 0.430, 0.347

**CCO[C@@H](C)[C@@H]1C[C@H](P(C)C)CC[C@@H]2C[C@H](OC)O[C@@H]21, C16H31O3P**

Harmonic vibrations (cm^-1): 23, 36, 40, 48, 55, 62, 92, 105, 121, 133, 170, 179, 196, 203, 209, 211, 228, 238, 250, 257, 276, 284, 289, 297, 317, 334, 367, 400, 416, 440, 461, 514, 533, 534, 550, 654, 682, 702, 718, 726, 776, 808, 822, 825, 834, 859, 869, 876, 890, 905, 919, 950, 961, 968, 978, 984, 994, 1025, 1036, 1054, 1068, 1079, 1084, 1110, 1129, 1132, 1144, 1146, 1156, 1165, 1179, 1185, 1187, 1190, 1211, 1235, 1244, 1257, 1267, 1282, 1290, 1308, 1315, 1327, 1331, 1335, 1342, 1355, 1365, 1373, 1378, 1381, 1383, 1402, 1407, 1410, 1413, 1414, 1422, 1446, 1465, 1472, 1476, 1477, 1480, 1486, 1491, 1492, 1496, 1498, 1502, 1505, 1508, 1520, 1522, 1532, 2986, 2993, 3002, 3008, 3015, 3016, 3019, 3023, 3024, 3026, 3031, 3040, 3041, 3043, 3048, 3057, 3067, 3069, 3082, 3087, 3110, 3111, 3119, 3119, 3122, 3127, 3128, 3128, 3129, 3132, 3142
Zero-point energy: 286.6 kcal/mol
Entropy at 298.15 K (vibrations below 60 cm^-1 counted as 60): 663.4 J/(mol K)
Rotational constants (GHz): 0.411, 0.215, 0.172

**CCO[C@@H](C)[C@@H]1C[C@H](P(C)C)CC[C@H]2C[C@H](OC)O[C@H]21, C16H31O3P**

Harmonic vibrations (cm^-1): 26, 31, 32, 48, 53, 76, 96, 119, 127, 141, 159, 185, 188, 205, 207, 211, 229, 237, 253, 262, 264, 278, 294, 304, 322, 346, 386, 398, 411, 430, 465, 489, 506, 535, 597, 636, 675, 682, 726, 758, 788, 800, 812, 822, 839, 849, 869, 878, 886, 905, 914, 940, 959, 962, 973, 986, 1008, 1027, 1039, 1068, 1068, 1081, 1089, 1104, 1108, 1138, 1140, 1148, 1158, 1170, 1181, 1186, 1190, 1210, 1220, 1227, 1247, 1260, 1286, 1304, 1312, 1312, 1325, 1329, 1331, 1332, 1343, 1357, 1367, 1374, 1380, 1384, 1393, 1396, 1400, 1401, 1404, 1420, 1426, 1434, 1465, 1473, 1477, 1478, 1482, 1486, 1491, 1494, 1496, 1497, 1498, 1500, 1507, 1509, 1521, 1524, 2982, 3002, 3011, 3011, 3013, 3017, 3021, 3027, 3030, 3038, 3040, 3044, 3048, 3049, 3056, 3064, 3065, 3067, 3076, 3084, 3091, 3113, 3115, 3118, 3119, 3125, 3126, 3128, 3133, 3134, 3148
Zero-point energy: 286.8 kcal/mol
Entropy at 298.15 K (vibrations below 60 cm^-1 counted as 60): 660.3 J/(mol K)
Rotational constants (GHz): 0.378, 0.210, 0.164